Calculated electron affinities of radicals (isolated molecules, 298.15 K, from a machine-learned potential, ±2 kJ/mol):

radical	anion	electron affinity (kJ/mol)
CS[C]1CC(F)OC1=O	CS[C-]1CC(F)OC1=O	200.5
CS[C]1CC(N(C)C)OC1=O	CS[C-]1CC(N(C)C)OC1=O	175.9